# Bond dissociation enthalpies (computed, gas phase, 298.15 K, some bonds left out, ±0.5 kcal/mol)

## CCN1CCCC(NN)C1Br

bond,radicals formed,bond dissociation enthalpy (kcal/mol)
C-C,[CH3] (methyl radical) + [CH2]N1CCCC(NN)C1Br,83.4
C-N,[CH2]C (ethyl radical) + NNC1CCC[N]C1Br,86.2
N-N,CCN1CCCC([NH])C1Br + [NH2] (amino radical),67.8
C-Br,CCN1[CH]C(NN)CCC1 + [Br] (bromine atom),74.0
C-H,[CH2]CN1CCCC(NN)C1Br + [H] (hydrogen atom),101.3
C-H,C[CH]N1CCCC(NN)C1Br + [H] (hydrogen atom),93.9
C-H,CCN1C[CH]CC(NN)C1Br + [H] (hydrogen atom),99.9
C-H,CCN1CC[CH]C(NN)C1Br + [H] (hydrogen atom),100.3
N-H,CCN1CCCC([N]N)C1Br + [H] (hydrogen atom),82.4
N-H,CCN1CCCC(N[NH])C1Br + [H] (hydrogen atom),82.3
C-H,CCN1CCCC(NN)[C]1Br + [H] (hydrogen atom),99.2

## C=NC(=O)CC(F)(F)F

bond,radicals formed,bond dissociation enthalpy (kcal/mol)
C-N,C=[N] + O=[C]CC(F)(F)F,73.9
C-C,C=N[C]=O + [CH2]C(F)(F)F,69.2
C-C,[CH2]C(=O)N=C + F[C](F)F,91.8
C-F,C=NC(=O)C[C](F)F + [F] (fluorine atom),126.3
C-H,[CH]=NC(=O)CC(F)(F)F + [H] (hydrogen atom),98.9
C-H,C=NC(=O)[CH]C(F)(F)F + [H] (hydrogen atom),98.7